Conformers (calculated, gas phase, atoms numbered as in the SMILES, hydrogens last, machine-learned potential, ±0.4 kJ/mol)

CS[C@H](N)C[S@](C)=O

| conformer | shape | relative energy (kJ/mol) |
| --- | --- | --- |
| 1 | C1-S2-C3-N4 -172°; S2-C3-N4-H13 51°; S2-C3-C5-S6 49°; C3-C5-S6-C7 166°; hydrogen bond N4-H···O8 2.13 Å | 0.00 |
| 2 | C1-S2-C3-N4 -64°; S2-C3-N4-H13 56°; S2-C3-C5-S6 55°; C3-C5-S6-C7 171°; hydrogen bond N4-H···O8 2.16 Å | 0.05 |
| 3 | C1-S2-C3-N4 -62°; S2-C3-N4-H13 -70°; S2-C3-C5-S6 177°; C3-C5-S6-C7 165° | 0.97 |
| 4 | C1-S2-C3-N4 -59°; S2-C3-N4-H13 -179°; S2-C3-C5-S6 -164°; C3-C5-S6-C7 75°; hydrogen bond N4-H···O8 2.17 Å | 1.05 |
| 5 | C1-S2-C3-N4 -165°; S2-C3-N4-H13 62°; S2-C3-C5-S6 -167°; C3-C5-S6-C7 172° | 1.64 |

CS[C@H](N)Cc1ccc(C#N)cc1

| conformer | shape | relative energy (kJ/mol) |
| --- | --- | --- |
| 1 | C1-S2-C3-N4 -66°; S2-C3-N4-H18 65°; S2-C3-C5-C6 67°; C3-C5-C6-C7 86° | 0.00 |
| 2 | C1-S2-C3-N4 -168°; S2-C3-N4-H18 -62°; S2-C3-C5-C6 67°; C3-C5-C6-C7 -90° | 1.23 |
| 3 | C1-S2-C3-N4 -60°; S2-C3-N4-H18 -63°; S2-C3-C5-C6 -178°; C3-C5-C6-C7 -101° | 2.99 |
| 4 | C1-S2-C3-N4 37°; S2-C3-N4-H18 56°; S2-C3-C5-C6 66°; C3-C5-C6-C7 -96° | 3.25 |
| 5 | C1-S2-C3-N4 -168°; S2-C3-N4-H18 61°; S2-C3-C5-C6 -165°; C3-C5-C6-C7 96° | 4.44 |

CSC[C@H](N)Br

| conformer | shape | relative energy (kJ/mol) |
| --- | --- | --- |
| 1 | C1-S2-C3-C4 81°; S2-C3-C4-N5 -71°; C3-C4-N5-H13 -60° | 0.00 |
| 2 | C1-S2-C3-C4 -100°; S2-C3-C4-N5 50°; C3-C4-N5-H13 179° | 1.87 |
| 3 | C1-S2-C3-C4 -160°; S2-C3-C4-N5 -59°; C3-C4-N5-H13 179° | 4.76 |
| 4 | C1-S2-C3-C4 71°; S2-C3-C4-N5 -170°; C3-C4-N5-H13 179° | 7.91 |